**Enthalpies of isomers (calculated, gas phase, 298.15 K)**

**C7H9NO (±0.19 kcal/mol)**

| isomer | enthalpy above the lowest of these (kcal/mol) |
| --- | --- |
| N#C/C(=C/CO)C1CC1 | 1.8 |
| N#C/C(=C\CO)C1CC1 | 0.0 |

**C5H5F3O2 (±0.5 kcal/mol)**

| isomer | enthalpy above the lowest of these (kcal/mol) |
| --- | --- |
| O=C(/C=C/C(F)F)OCF | 24.3 |
| C=CC(=O)OCC(F)(F)F | 13.9 |
| O=C(O)/C=C/CC(F)(F)F | 0.0 |

**C8H14O2 (±0.2 kcal/mol)**

| isomer | enthalpy above the lowest of these (kcal/mol) |
| --- | --- |
| CC(=O)[C@@H]1CC[C@@H](CO)C1 | 1.9 |
| CC(=O)[C@@H]1CC[C@H](CO)C1 | 0.0 |

**C10H11NO3 (±0.2 kcal/mol)**

| isomer | enthalpy above the lowest of these (kcal/mol) |
| --- | --- |
| Nc1ccc([C@@H]2C(=O)OC[C@H]2O)cc1 | 1.1 |
| Nc1ccc([C@@H]2C(=O)OC[C@@H]2O)cc1 | 0.0 |